**Bond strengths, calculated (isolated molecules, 298.15 K, from a machine-learned potential, ±0.5 kcal/mol)**

**O=C(O)C1CCC1CO**

bond,radicals formed,bond dissociation enthalpy (kcal/mol)
O-H,[O]C(=O)C1CCC1CO + hydrogen atom ([H]),110.1
C-O,O=[C]C1CCC1CO + hydroxyl radical ([OH]),109.6
O-H,[O]CC1CCC1C(=O)O + hydrogen atom ([H]),105.5
C-H,O=C(O)C1C[CH]C1CO + hydrogen atom ([H]),100.8
C-H,O=C(O)C1[CH]CC1CO + hydrogen atom ([H]),100.7
C-H,O=C(O)C1CC[C]1CO + hydrogen atom ([H]),98.7
C-C,O=[C]O + OCC1[CH]CC1,95.3
C-O,[CH2]C1CCC1C(=O)O + hydroxyl radical ([OH]),94.5
C-H,O=C(O)C1CCC1[CH]O + hydrogen atom ([H]),93.2
C-H,O=C(O)[C]1CCC1CO + hydrogen atom ([H]),91.3
C-C,O=C(O)C1[CH]CC1 + [CH2]O,89.5

**O=C(O)C1CCC1S**

bond,radicals formed,bond dissociation enthalpy (kcal/mol)
O-H,[O]C(=O)C1CCC1S + hydrogen atom ([H]),110.1
C-O,O=[C]C1CCC1S + hydroxyl radical ([OH]),109.3
C-H,O=C(O)C1[CH]CC1S + hydrogen atom ([H]),101.5
C-H,O=C(O)C1C[CH]C1S + hydrogen atom ([H]),100.4
C-H,O=C(O)C1CC[C]1S + hydrogen atom ([H]),95.1
C-H,O=C(O)[C]1CCC1S + hydrogen atom ([H]),93.2
C-C,O=[C]O + SC1[CH]CC1,93.1
S-H,O=C(O)C1CCC1[S] + hydrogen atom ([H]),87.0
C-S,O=C(O)C1[CH]CC1 + sulfanyl radical ([SH]),76.8

**O=C(O)CC1CCC1c1ccc(Cl)cc1**

bond,radicals formed,bond dissociation enthalpy (kcal/mol)
C-H,O=C(O)CC1CCC1c1c[c]c(Cl)cc1 + hydrogen atom ([H]),114.2
C-H,O=C(O)CC1CCC1c1[c]cc(Cl)cc1 + hydrogen atom ([H]),112.1
O-H,[O]C(=O)CC1CCC1c1ccc(Cl)cc1 + hydrogen atom ([H]),109.7
C-O,O=[C]CC1CCC1c1ccc(Cl)cc1 + hydroxyl radical ([OH]),109.5
C-C,O=C(O)CC1[CH]CC1 + Clc1cc[c]cc1,105.6
C-H,O=C(O)CC1[CH]CC1c1ccc(Cl)cc1 + hydrogen atom ([H]),100.4
C-H,O=C(O)CC1C[CH]C1c1ccc(Cl)cc1 + hydrogen atom ([H]),100.1
C-H,O=C(O)C[C]1CCC1c1ccc(Cl)cc1 + hydrogen atom ([H]),98.8
C-Cl,O=C(O)CC1CCC1c1cc[c]cc1 + chlorine atom ([Cl]),97.3
C-H,O=C(O)[CH]C1CCC1c1ccc(Cl)cc1 + hydrogen atom ([H]),93.5
C-C,O=[C]O + [CH2]C1CCC1c1ccc(Cl)cc1,92.3
C-C,[CH2]C(=O)O + Clc1ccc(C2[CH]CC2)cc1,88.0
C-H,O=C(O)CC1CC[C]1c1ccc(Cl)cc1 + hydrogen atom ([H]),87.1

**formylcyclobutane (O=CC1CCC1)**

bond,radicals formed,bond dissociation enthalpy (kcal/mol)
C-H,O=CC1C[CH]C1 + hydrogen atom ([H]),99.9
C-H,O=CC1[CH]CC1 + hydrogen atom ([H]),99.9
C-H,O=C[C]1CCC1 + hydrogen atom ([H]),89.5
C-H,O=[C]C1CCC1 + hydrogen atom ([H]),88.7
C-C,formyl radical ([CH]=O) + [CH]1CCC1,84.1